## Electron affinities of radicals (computed, gas phase, 298.15 K, ±2 kJ/mol)

| radical | anion | electron affinity (kJ/mol) |
| --- | --- | --- |
| O=C(O)N1CCC(F)[CH]C1=O | O=C(O)N1CCC(F)[CH-]C1=O | 304.1 |
| [O]C(=O)N1CCC(F)CC1=O | O=C([O-])N1CCC(F)CC1=O | 360.1 |